Computed geometry (gas phase, Å, at the energy minimum):

**CCC/C=N\CC(C)C, C8H17N**

Rotational constants (GHz): 2.762, 0.724, 0.692

26
C8H17N
C 1.534 1.905 1.448
C 0.414 1.849 2.477
C -0.582 0.721 2.190
C -1.357 0.996 0.932
N -1.358 0.360 -0.168
C -0.526 -0.834 -0.300
C -0.583 -1.373 -1.722
C -0.025 -0.355 -2.706
C 0.171 -2.692 -1.812
H 2.214 2.732 1.650
H 2.116 0.983 1.460
H 1.137 2.035 0.441
H -0.121 2.801 2.494
H 0.832 1.709 3.474
H -0.059 -0.232 2.133
H -1.298 0.654 3.014
H -1.993 1.881 0.971
H -0.872 -1.604 0.397
H 0.517 -0.610 -0.046
H -1.636 -1.545 -1.959
H -0.114 -0.713 -3.731
H 1.035 -0.177 -2.505
H -0.553 0.593 -2.622
H -0.237 -3.434 -1.124
H 0.121 -3.102 -2.820
H 1.225 -2.548 -1.565

**CCC/C=N/CC(F)(F)F, C6H10F3N**

Rotational constants (GHz): 3.152, 0.511, 0.488

20
C6H10F3N
C 1.884 -1.488 -2.310
C 0.986 -1.070 -1.156
C 1.274 0.352 -0.710
C 0.420 0.845 0.413
N -0.472 0.125 0.956
C -1.234 0.736 2.019
C -2.706 0.712 1.680
F -3.174 -0.524 1.521
F -3.412 1.288 2.663
F -2.963 1.389 0.556
H 1.750 -0.829 -3.169
H 2.936 -1.449 -2.024
H 1.664 -2.504 -2.633
H -0.063 -1.150 -1.441
H 1.117 -1.744 -0.309
H 1.151 1.048 -1.546
H 2.322 0.453 -0.405
H 0.601 1.873 0.749
H -1.114 0.159 2.935
H -0.965 1.780 2.213

**CCC/C=N\CC1CC1, C8H15N**

Rotational constants (GHz): 3.706, 0.732, 0.684

24
C8H15N
C -2.622 0.414 1.011
C -1.814 0.414 2.301
C -0.314 0.600 2.048
C 0.262 -0.594 1.341
N 0.752 -0.679 0.172
C 0.814 0.519 -0.658
C 1.395 0.205 -2.015
C 1.112 -1.111 -2.675
C 2.492 -0.807 -2.154
H -2.507 1.362 0.484
H -3.682 0.268 1.208
H -2.291 -0.381 0.341
H -2.163 1.212 2.957
H -1.972 -0.524 2.838
H -0.144 1.515 1.483
H 0.202 0.703 3.006
H 0.231 -1.523 1.913
H -0.189 0.940 -0.784
H 1.428 1.282 -0.170
H 1.453 1.064 -2.671
H 0.533 -1.824 -2.108
H 0.959 -1.121 -3.743
H 2.791 -1.325 -1.256
H 3.276 -0.610 -2.869